Geometry and vibrations (calculated, gas phase, Å, at the energy minimum):

CC(C)COC(=O)Cc1ccccc1, C12H16O2

30
CC(C)COC(=O)Cc1ccccc1
O 1.2186 -0.0905 1.3101
C 3.2081 -0.8518 -1.7935
H -3.3824 1.9223 -1.4951
H 3.6190 -1.8148 -1.4836
C -3.0383 1.2836 -0.6939
C 2.3498 -0.4087 0.4800
C -0.4432 1.3761 2.0769
O 1.4786 2.0905 0.8069
C 1.9625 -0.5139 -0.9842
C -2.0285 1.7227 0.1543
H 1.5949 0.4653 -1.2983
H -0.0246 -1.3122 -0.6135
H -1.7929 -0.9853 2.1678
C -3.6068 0.0272 -0.5111
H -3.5950 -1.7657 0.6700
C 0.8619 1.2027 1.3384
H 3.1205 0.3461 0.6261
H -0.5467 2.4300 2.3218
H 2.9707 -0.9187 -2.8542
H 1.2154 -2.5399 -0.8916
C -3.1594 -0.7875 0.5228
H -0.4169 0.7897 2.9935
C 0.8663 -1.5499 -1.1934
H 0.5838 -1.6010 -2.2446
H -1.5818 2.6978 0.0079
H -4.3933 -0.3134 -1.1693
H 3.9828 -0.0956 -1.6677
H 2.7011 -1.3698 0.8532
C -1.5768 0.9115 1.1948
C -2.1477 -0.3470 1.3695

Harmonic vibrations (cm^-1): 13, 26, 36, 61, 92, 104, 212, 220, 238, 275, 283, 316, 347, 404, 410, 427, 474, 501, 542, 628, 671, 707, 732, 780, 840, 849, 859, 862, 933, 936, 940, 960, 970, 988, 988, 1006, 1019, 1050, 1057, 1102, 1158, 1163, 1174, 1200, 1205, 1210, 1224, 1284, 1320, 1321, 1337, 1349, 1365, 1382, 1408, 1416, 1430, 1481, 1489, 1490, 1497, 1502, 1512, 1519, 1533, 1634, 1653, 1791, 3026, 3029, 3050, 3068, 3079, 3099, 3104, 3117, 3120, 3127, 3143, 3176, 3178, 3189, 3198, 3208
Zero-point energy: 674.8 kJ/mol
Entropy at 298.15 K (vibrations below 60 cm^-1 counted as 60): 495.4 J/(mol K)
Rotational constants (GHz): 1.038, 0.455, 0.385

CCC(=O)OCC(=O)O, C5H8O4

17
CCC(=O)OCC(=O)O
C 0.4023 -0.3168 -0.2133
H -2.2865 1.6836 3.0955
C 0.6383 -0.5354 -1.6790
H 0.9281 -2.6723 -1.5646
C 0.4178 1.2620 1.4893
C 0.3176 -1.9548 -2.1076
H 0.8097 0.5058 2.1662
O -1.3289 1.5948 3.0134
H 0.8893 2.2183 1.6999
C -1.0716 1.3919 1.7087
H 1.6763 -0.2731 -1.8874
O 0.0071 -1.1341 0.5739
H 0.5016 -2.0770 -3.1728
H -0.7247 -2.1909 -1.9067
O -1.9116 1.3478 0.8565
H 0.0289 0.1940 -2.2136
O 0.7062 0.9561 0.1418

Harmonic vibrations (cm^-1): 40, 47, 72, 103, 212, 215, 289, 347, 370, 498, 525, 574, 632, 656, 696, 813, 856, 887, 1013, 1053, 1084, 1118, 1133, 1166, 1222, 1292, 1303, 1333, 1400, 1428, 1442, 1469, 1472, 1504, 1512, 1810, 1846, 3059, 3060, 3091, 3099, 3138, 3143, 3150, 3777
Zero-point energy: 352.6 kJ/mol
Entropy at 298.15 K (vibrations below 60 cm^-1 counted as 60): 409.2 J/(mol K)
Rotational constants (GHz): 4.043, 0.860, 0.832

CCC(=O)OCC(F)(F)F, C5H7F3O2

17
CCC(=O)OCC(F)(F)F
F 2.3555 -2.4568 0.2790
H -1.9591 2.6754 -0.3726
C 1.2324 -2.5621 0.9881
C 0.0875 -1.8198 0.3482
H -0.6507 3.7301 -0.9156
H -0.0871 -2.2237 -0.6466
C 0.0014 1.7772 -0.2946
H -1.2294 2.4193 -1.9482
H 0.2285 2.0602 0.7340
O -1.5141 -0.0653 -0.6859
C -0.4653 0.3504 -0.2727
O 0.4659 -0.4556 0.2907
C -1.0205 2.7073 -0.9208
F 1.4873 -2.1222 2.2198
H 0.9523 1.8013 -0.8281
H -0.8065 -1.9561 0.9526
F 0.9220 -3.8598 1.0729

Harmonic vibrations (cm^-1): 28, 51, 61, 103, 170, 211, 225, 279, 333, 364, 487, 541, 578, 580, 633, 697, 812, 851, 933, 982, 1023, 1069, 1119, 1131, 1205, 1209, 1221, 1292, 1315, 1320, 1401, 1429, 1459, 1472, 1501, 1504, 1512, 1810, 3060, 3060, 3089, 3098, 3140, 3143, 3148
Zero-point energy: 326.9 kJ/mol
Entropy at 298.15 K (vibrations below 60 cm^-1 counted as 60): 427.8 J/(mol K)
Rotational constants (GHz): 3.442, 0.576, 0.545

CCC(=O)OCC1CCC1, C8H14O2

24
CCC(=O)OCC1CCC1
C 0.6251 -1.1939 3.0157
C -0.3705 0.3863 1.9542
H 0.5551 -0.4189 -4.8099
H -0.0978 -1.2341 -2.5297
H 0.4445 -1.0109 4.0738
O -0.1289 0.2202 -0.4126
H -0.6080 -1.6716 1.2730
H 0.4802 1.2519 -4.2397
C -0.3493 0.6691 -1.6602
H 1.6513 0.8282 2.8797
H 1.2299 -2.0907 2.9078
C -0.6844 -1.1064 2.2003
H -1.6186 -1.3526 2.7003
H -0.9880 0.2968 -4.3309
H 1.6668 -0.1537 1.3977
C 1.1058 0.0875 2.2991
O -0.9853 1.6617 -1.9067
C 0.2988 -0.2290 -2.6804
H 1.3609 -0.2869 -2.4384
C -0.7161 1.0141 0.6321
H -0.3299 2.0311 0.5585
C 0.0741 0.2526 -4.1013
H -0.8210 0.9961 2.7401
H -1.7948 1.0531 0.4774

Harmonic vibrations (cm^-1): 31, 52, 74, 81, 158, 174, 226, 232, 298, 316, 424, 562, 582, 617, 688, 766, 778, 814, 899, 908, 919, 940, 952, 977, 999, 1033, 1108, 1116, 1124, 1137, 1161, 1208, 1232, 1254, 1256, 1262, 1273, 1278, 1291, 1318, 1387, 1395, 1422, 1429, 1473, 1484, 1491, 1503, 1508, 1512, 1521, 1795, 3048, 3056, 3057, 3061, 3066, 3068, 3072, 3093, 3100, 3118, 3127, 3135, 3138, 3140
Zero-point energy: 554.6 kJ/mol
Entropy at 298.15 K (vibrations below 60 cm^-1 counted as 60): 435.7 J/(mol K)
Rotational constants (GHz): 3.322, 0.588, 0.548

CCC(=O)OCCO, C5H10O3

18
CCC(=O)OCCO
H 1.3076 -0.4113 -2.1584
O -1.0898 0.4369 2.6398
H -0.9451 -1.4920 3.1789
H 1.1864 -0.5198 1.9565
C 0.2702 1.4602 -2.5281
O 0.3673 -1.0910 0.1355
C 0.2987 0.1336 -0.3935
H -0.4235 -0.5760 -2.2352
C 0.4161 -1.1899 1.5762
H 1.0838 2.1018 -2.1987
O 0.1882 1.1453 0.2605
H -1.7180 -1.2591 1.6110
C 0.3736 0.0859 -1.8943
C -0.9088 -0.9065 2.2604
H -0.6633 1.9450 -2.2525
H 0.3109 1.3781 -3.6121
H 0.7120 -2.2219 1.7419
H -0.7663 0.9809 1.9121

Harmonic vibrations (cm^-1): 39, 52, 95, 155, 213, 221, 317, 341, 434, 506, 546, 593, 668, 814, 815, 887, 955, 1014, 1063, 1107, 1119, 1120, 1136, 1242, 1257, 1292, 1312, 1383, 1402, 1421, 1431, 1471, 1472, 1489, 1504, 1508, 1512, 1776, 3004, 3059, 3060, 3073, 3088, 3097, 3138, 3143, 3144, 3748
Zero-point energy: 402.2 kJ/mol
Entropy at 298.15 K (vibrations below 60 cm^-1 counted as 60): 395.5 J/(mol K)
Rotational constants (GHz): 4.439, 1.147, 0.979

CCC(=O)OCF, C4H7FO2

14
CCC(=O)OCF
C -0.0694 2.1892 -0.6873
H -0.2344 0.3402 -1.8155
C -0.1393 -0.1468 0.2276
H -1.1381 2.3283 -0.5409
C 0.2605 0.7279 -0.9240
C -0.0748 -2.3552 0.9993
H -0.9656 -2.0755 1.5529
F 0.9827 -2.3535 1.8655
H 1.3283 0.5752 -1.0858
H 0.2432 2.7866 -1.5409
H 0.4363 2.5619 0.2000
O 0.1763 -1.4515 -0.0362
H -0.1409 -3.3360 0.5415
O -0.6647 0.2092 1.2437

Harmonic vibrations (cm^-1): 51, 81, 103, 215, 217, 355, 399, 542, 609, 667, 813, 846, 1012, 1071, 1082, 1118, 1132, 1187, 1199, 1292, 1321, 1396, 1429, 1463, 1470, 1504, 1512, 1521, 1828, 3059, 3060, 3097, 3107, 3139, 3143, 3182
Zero-point energy: 294.4 kJ/mol
Entropy at 298.15 K (vibrations below 60 cm^-1 counted as 60): 366.8 J/(mol K)
Rotational constants (GHz): 7.072, 1.382, 1.287